**Geometry, calculated (gas phase, Å, at the energy minimum)**

28
C11H13F3O
C 0.64 2.99 -1.71
C -1.24 -1.66 1.99
H -1.82 -1.85 2.88
F 1.97 -2.86 3.04
C 0.64 -2.97 2.98
H 0.28 3.33 -2.68
C -1.05 -0.64 -0.19
C -1.79 -0.91 0.95
C 0.81 -1.87 0.74
H -1.95 -0.52 -2.13
C -1.64 0.15 -1.33
H -2.80 -0.52 1.04
H -2.54 0.68 -0.98
O -0.73 1.05 -1.91
H 2.72 2.87 -2.30
H 0.83 -0.90 -1.17
H 1.82 -2.23 0.67
C 0.25 -1.12 -0.29
C 1.95 2.23 -1.88
H 0.79 3.87 -1.10
H 1.82 1.37 -2.53
H -1.34 2.73 -0.90
F 0.15 -2.62 4.18
C -0.43 2.15 -1.06
C 0.06 -2.13 1.88
H -0.09 1.78 -0.09
F 0.36 -4.27 2.82
H 2.31 1.87 -0.91
SMILES: CCCOCc1ccc(C(F)(F)F)cc1

25
C10H14O
C -1.31 2.12 0.05
H 0.61 -0.08 1.76
H 0.85 -2.60 -2.42
C 0.62 3.22 0.97
C 1.71 -2.55 -0.44
H 2.38 -3.40 -0.61
H -2.24 -0.58 1.37
H 2.29 -1.63 -0.60
C -0.55 3.27 0.23
H 0.13 -0.48 -1.33
C -0.42 -1.42 -1.19
C 1.04 2.01 1.52
O -0.95 -1.48 0.12
C -1.73 -0.34 0.43
H 1.21 4.12 1.11
H -2.22 2.16 -0.53
H -1.23 -1.44 -1.92
H -2.49 -0.17 -0.34
C 0.28 0.86 1.34
H 1.96 1.97 2.09
C -0.90 0.91 0.60
H 1.39 -2.57 0.60
C 0.51 -2.60 -1.38
H -0.05 -3.52 -1.22
H -0.88 4.21 -0.20
SMILES: CCCOCc1ccccc1

18
C5H10O3
H 1.65 -0.21 -0.18
C 2.56 -1.19 1.51
C -0.87 -0.64 0.42
H 2.68 -0.27 2.09
C -0.93 0.68 -0.33
H 3.50 -1.40 0.99
H -0.94 -1.45 -0.31
C -2.23 1.95 -1.80
H -3.18 1.84 -2.32
O -0.11 1.55 -0.30
O -2.06 0.73 -1.05
O 0.25 -0.76 1.24
C 1.44 -1.03 0.51
H 1.31 -1.95 -0.07
H -1.75 -0.70 1.05
H 2.35 -2.01 2.19
H -2.25 2.80 -1.13
H -1.42 2.07 -2.51
SMILES: CCOCC(=O)OC